Tautomers (computed, gas phase, 298.15 K, ±0.02 eV):

tautomer A: tautomer B | ΔH (A to B) (eV) | ΔG (A to B) (eV)
- NC(=O)Nc1ccc(Cl)cc1: N=C(O)Nc1ccc(Cl)cc1 | 0.683 | 0.684
- NC(=O)Nc1ccc(Cl)cc1: NC(O)=Nc1ccc(Cl)cc1 | 0.476 | 0.484
- COc1cnccc1C(C)=O: C=C(O)c1ccncc1OC | 0.436 | 0.456
- N#Cc1nc(OC(F)(F)F)nnc1CCC(N)=O: N#Cc1nc(OC(F)(F)F)nnc1CCC(=N)O | 0.602 | 0.622
- N#Cc1nc(OC(F)(F)F)nnc1CCC(N)=O: N#Cc1nc(OC(F)(F)F)nnc1CC=C(N)O | 0.998 | 1.019